Electron affinities of radicals (computed, isolated molecules, 298.15 K, machine-learned potential, ±0.03 eV)

radical	anion	electron affinity (eV)
O=C(O)[C](Nc1ccncc1)C1CO1	O=C(O)[C-](Nc1ccncc1)C1CO1	2.222
O=C(O)C([N]c1ccncc1)C1CO1	O=C(O)C([N-]c1ccncc1)C1CO1	3.153